Reaction enthalpies from bond strengths (calculated, isolated molecules, 298.15 K, bond dissociation enthalpies in kcal/mol, machine-learned potential, ±0.5 kcal/mol)

C#Cc1ccc(C#N)o1 + ammonia, N → C#Cc1ccc(N)o1 + hydrogen cyanide, C#N: ΔH 6.8 kcal/mol
  broken: C-C in C#Cc1ccc(C#N)o1 137.8, N-H in ammonia, N 107.2
  formed: C-N in C#Cc1ccc(N)o1 111.9, C-H in hydrogen cyanide, C#N 126.3

C#Cc1ccc(C2CC2)o1 + ammonia, N → C#Cc1ccc(N)o1 + cyclopropane, C1CC1: ΔH 8.2 kcal/mol
  broken: C-C in C#Cc1ccc(C2CC2)o1 121.6, N-H in ammonia, N 107.2
  formed: C-N in C#Cc1ccc(N)o1 111.9, C-H in cyclopropane, C1CC1 108.7

C#Cc1ccc(C=C)o1 + chlorine, ClCl → C#Cc1cc(Cl)c(C=C)o1 + hydrogen chloride, Cl: ΔH -26.5 kcal/mol
  broken: C-H in C#Cc1ccc(C=C)o1 120.1, Cl-Cl in chlorine, ClCl 57.8
  formed: C-Cl in C#Cc1cc(Cl)c(C=C)o1 101.4, H-Cl in hydrogen chloride, Cl 103.0